# Electron affinities of radicals, calculated (gas phase, 298.15 K, machine-learned potential, ±0.02 eV)

| radical | anion | electron affinity (eV) |
| --- | --- | --- |
| FC(F)(F)C1=CN=C[N]1 | FC(F)(F)c1cnc[n-]1 | 3.426 |